## Conformers, calculated (isolated molecules, atoms numbered as in the SMILES, hydrogens last, ±0.004 eV)

### CN[C@H]([C@H]1CCCCS1)[C@H](O)S[C@@]1(S(N)(=O)=O)CCSCN1

| conformer | shape | relative energy (eV) |
| --- | --- | --- |
| 1 | C1-N2-C3-C4 51°; N2-C3-C4-C5 -79°; N2-C3-C10-O11 -40°; C3-C10-O11-H38 17°; C3-C10-S12-C13 51°; hydrogen bond O11-H···N2 1.93 Å; hydrogen bond N15-H···O11 1.98 Å | 0.000 |
| 2 | C1-N2-C3-C4 -55°; N2-C3-C4-C5 179°; N2-C3-C10-O11 -164°; C3-C10-O11-H38 161°; C3-C10-S12-C13 -127°; C3 on C4 axial; S12 on C13 axial; S14 on C13 equatorial; hydrogen bond N2-H···O16 2.20 Å; hydrogen bond N15-H···N2 2.07 Å | 0.007 |
| 3 | C1-N2-C3-C4 46°; N2-C3-C4-C5 -77°; N2-C3-C10-O11 49°; C3-C10-O11-H38 -68°; C3-C10-S12-C13 70°; C3 on C4 equatorial; S12 on C13 equatorial; S14 on C13 axial; hydrogen bond O11-H···O16 1.80 Å; hydrogen bond N22-H···N2 1.96 Å | 0.023 |
| 4 | C1-N2-C3-C4 54°; N2-C3-C4-C5 140°; N2-C3-C10-O11 -40°; C3-C10-O11-H38 22°; C3-C10-S12-C13 -153°; C3 on C4 equatorial; S12 on C13 equatorial; S14 on C13 axial; hydrogen bond O11-H···N2 1.94 Å | 0.035 |
| 5 | C1-N2-C3-C4 -52°; N2-C3-C4-C5 179°; N2-C3-C10-O11 48°; C3-C10-O11-H38 -29°; C3-C10-S12-C13 -78°; C3 on C4 equatorial; S12 on C13 equatorial; S14 on C13 axial; hydrogen bond O11-H···N2 2.05 Å | 0.043 |

### CN[C@H]([C@@H](O)S[C@]1(S(N)(=O)=O)CCSCN1)[C@H]1CCCCS1

| conformer | shape | relative energy (eV) |
| --- | --- | --- |
| 1 | C1-N2-C3-C4 -81°; N2-C3-C4-O5 156°; C3-C4-O5-H29 -169°; C3-C4-S6-C7 139°; C4-S6-C7-S8 69°; hydrogen bond O5-H···O10 1.88 Å | 0.000 |
| 2 | C1-N2-C3-C4 -134°; N2-C3-C4-O5 39°; C3-C4-O5-H29 -34°; C3-C4-S6-C7 133°; C4-S6-C7-S8 84°; hydrogen bond O5-H···N2 1.97 Å; hydrogen bond N9-H···O5 2.18 Å | 0.071 |
| 3 | C1-N2-C3-C4 177°; N2-C3-C4-O5 -32°; C3-C4-O5-H29 21°; C3-C4-S6-C7 -64°; C4-S6-C7-S8 -59°; hydrogen bond N2-H···O10 2.17 Å; hydrogen bond O5-H···N2 1.94 Å; hydrogen bond N9-H···O5 2.04 Å | 0.142 |
| 4 | C1-N2-C3-C4 -102°; N2-C3-C4-O5 -51°; C3-C4-O5-H29 39°; C3-C4-S6-C7 71°; C4-S6-C7-S8 21°; hydrogen bond O5-H···N2 2.10 Å | 0.212 |
| 5 | C1-N2-C3-C4 69°; N2-C3-C4-O5 -80°; C3-C4-O5-H29 64°; C3-C4-S6-C7 141°; C4-S6-C7-S8 -90°; hydrogen bond N16-H···O10 2.24 Å | 0.240 |